Geometry, computed (gas phase, Å, at the energy minimum)

**C=C[C@@H]1C[C@@H]1c1ccccc1, C11H12**

Rotational constants (GHz): 2.034, 0.755, 0.643

23
C=C[C@@H]1C[C@@H]1c1ccccc1 C11H12
C -0.083 1.651 -2.910
C -0.092 0.642 -2.038
C 1.087 -0.174 -1.711
C 0.904 -1.641 -1.400
C 1.278 -0.702 -0.299
C 0.317 -0.347 0.783
C -0.588 -1.276 1.291
C -1.462 -0.930 2.318
C -1.439 0.352 2.851
C -0.539 1.289 2.350
C 0.330 0.940 1.325
H -0.978 2.218 -3.119
H 0.820 1.930 -3.436
H -1.013 0.390 -1.523
H 1.993 0.099 -2.235
H 1.645 -2.336 -1.762
H -0.113 -2.007 -1.417
H 2.312 -0.741 0.019
H -0.606 -2.278 0.883
H -2.158 -1.663 2.701
H -2.117 0.623 3.648
H -0.518 2.290 2.756
H 1.021 1.672 0.927

**C=C[C@@H]1C[C@H]1c1cccs1, C9H10S**

Rotational constants (GHz): 3.218, 0.621, 0.543

20
C=C[C@@H]1C[C@H]1c1cccs1 C9H10S
C -2.214 -0.973 2.724
C -1.350 -1.408 1.808
C -0.280 -0.599 1.185
C -0.287 0.898 1.240
C -0.589 0.213 -0.063
C 0.387 0.268 -1.169
C 1.401 1.161 -1.383
C 2.157 0.878 -2.554
C 1.704 -0.226 -3.214
S 0.363 -0.928 -2.411
H -2.984 -1.621 3.115
H -2.170 0.035 3.113
H -1.423 -2.434 1.463
H 0.698 -1.061 1.166
H -1.110 1.388 1.739
H 0.666 1.395 1.338
H -1.632 0.204 -0.352
H 1.590 1.999 -0.729
H 2.994 1.470 -2.891
H 2.081 -0.659 -4.124

**C=C/C=C/[C@@H]1C[C@H]1C, C8H12**

Rotational constants (GHz): 7.214, 0.794, 0.767

20
C=C/C=C/[C@@H]1C[C@H]1C C8H12
C 3.848 1.132 0.163
C 2.783 0.813 -0.583
C 1.429 0.733 -0.065
C 0.369 0.413 -0.821
C -1.023 0.276 -0.348
C -1.357 0.159 1.113
C -1.503 -1.040 0.222
C -2.874 -1.551 -0.125
H 3.743 1.350 1.218
H 4.839 1.183 -0.260
H 2.915 0.599 -1.638
H 1.295 0.955 0.988
H 0.533 0.215 -1.876
H -1.760 0.785 -0.958
H -0.547 0.169 1.825
H -2.265 0.636 1.453
H -0.731 -1.790 0.328
H -3.253 -2.214 0.653
H -3.574 -0.722 -0.226
H -2.867 -2.102 -1.065

**C=C/C=C/[C@@H]1C[C@H]1C(F)(F)F, C8H9F3**

Rotational constants (GHz): 3.183, 0.410, 0.401

20
C=C/C=C/[C@@H]1C[C@H]1C(F)(F)F C8H9F3
C 1.031 2.158 3.248
C 0.601 0.998 2.737
C 0.679 0.668 1.325
C 0.236 -0.487 0.811
C 0.272 -0.849 -0.624
C 0.354 0.187 -1.703
C -0.935 -0.548 -1.477
C -1.394 -1.551 -2.475
F -2.181 -2.481 -1.916
F -2.106 -0.981 -3.457
F -0.373 -2.198 -3.054
H 1.466 2.919 2.614
H 0.958 2.370 4.304
H 0.166 0.251 3.391
H 1.125 1.411 0.673
H -0.192 -1.228 1.478
H 0.752 -1.792 -0.852
H 0.369 1.228 -1.422
H 0.919 -0.064 -2.587
H -1.748 -0.011 -1.014

**C=C/C=C\[C@@H]1C[C@@H]1C(F)(F)F, C8H9F3**

Rotational constants (GHz): 2.339, 0.533, 0.500

20
C=C/C=C\[C@@H]1C[C@@H]1C(F)(F)F C8H9F3
C 1.448 -3.471 0.705
C 1.081 -2.257 0.278
C 0.633 -1.207 1.177
C 0.270 0.040 0.834
C 0.303 0.593 -0.533
C 0.471 2.077 -0.742
C -0.825 1.426 -1.105
C -2.067 1.725 -0.338
F -2.770 2.696 -0.940
F -1.833 2.137 0.915
F -2.871 0.658 -0.258
H 1.771 -4.237 0.015
H 1.429 -3.722 1.757
H 1.110 -2.048 -0.784
H 0.590 -1.473 2.227
H -0.055 0.709 1.619
H 0.775 -0.031 -1.277
H 0.476 2.687 0.149
H 1.105 2.420 -1.544
H -1.041 1.277 -2.153